## Geometry of O=C1OC[C@@H]([C@H]2CO2)[C@H]1[N+](=O)[O-], C6H7NO5 (computed, isolated molecules, Å, at the energy minimum)

Rotational constants (GHz): 1.461, 0.808, 0.617

19
O=C1OC[C@@H]([C@H]2CO2)[C@H]1[N+](=O)[O-]
O -1.077 3.266 -0.245
C -0.404 2.291 -0.120
O 0.909 2.306 0.170
C 1.416 0.974 0.347
C 0.438 0.059 -0.395
C 0.410 -1.344 0.134
C 0.176 -2.483 -0.749
O 1.496 -2.163 -0.296
C -0.869 0.841 -0.300
N -1.641 0.432 0.916
O -1.172 0.758 1.997
O -2.642 -0.239 0.745
H 2.418 0.943 -0.068
H 1.444 0.754 1.413
H 0.713 0.026 -1.450
H 0.166 -1.450 1.186
H 0.002 -2.307 -1.803
H -0.240 -3.392 -0.338
H -1.542 0.729 -1.141